**Heart of single atoms of S, S20, computed**

Start (Å):
S -0.01 1.96 0.00
S 0.87 3.68 -0.06
S 2.46 4.59 0.03
S 4.40 4.41 0.01
S 5.75 3.39 -0.08
S 6.32 1.44 -0.01
S 5.74 -0.35 0.10
S 4.53 -1.72 -0.05
S 3.02 -3.13 -0.01
S 1.77 -4.47 0.00
S 0.35 -5.83 0.02
S -1.78 -4.42 0.02
S -3.06 -3.12 -0.12
S -4.47 -1.74 -0.01
S -5.67 -0.37 0.05
S -6.27 1.34 -0.08
S -5.83 3.24 -0.11
S -4.45 4.46 -0.07
S -2.48 4.62 0.07
S -0.85 3.62 0.02

Relaxed: S5, 2 S4, S3 and 2 S2
Energy released: 2450 kJ/mol, ±2%

Heated to 2200 K, 1.5 ps at each temperature: S5, S4, S3 and 4 S2


**Spiral of single atoms of F and Li, Li11F17**

Start (Å):
F -1.73 0.01 -0.04
F -1.31 -1.69 0.00
F 0.20 -2.50 0.05
F 1.87 -2.16 0.00
Li 2.97 -0.96 0.05
Li 3.31 0.76 -0.15
F 2.70 2.35 0.04
F 1.67 3.40 0.03
F -0.03 4.04 -0.01
Li -1.57 3.98 0.07
F -3.16 3.26 -0.02
Li -4.23 1.99 0.03
F -4.89 0.42 -0.06
F -4.95 -1.22 -0.17
F -4.39 -2.97 -0.04
Li -3.23 -4.22 0.09
Li -1.82 -5.02 -0.02
F -0.27 -5.75 0.07
F 1.46 -5.65 0.10
Li 2.94 -5.22 -0.06
F 4.44 -4.17 0.03
Li 5.68 -2.87 0.08
F 6.23 -1.33 0.06
Li 6.54 0.25 0.12
F 6.45 1.96 0.04
F 5.90 3.60 -0.00
Li 4.82 4.84 -0.03
Li 3.62 6.06 0.09

Relaxed: Li11F17
Energy released: 813 kcal/mol, ±2%

Relaxed positions (Å):
F -1.00 1.08 2.37
F 0.15 0.47 2.92
F 2.13 -0.93 -0.33
F 2.51 -3.37 0.67
Li 3.54 -1.97 0.32
Li 3.10 0.54 0.31
F 1.59 1.74 0.56
F 0.20 4.33 -0.93
F -2.85 4.62 -0.07
Li -3.37 3.06 0.34
F -3.01 1.44 0.73
Li -2.01 0.10 0.62
F -0.76 -1.30 0.43
F -0.51 -0.00 -0.70
F -0.19 1.28 -1.83
Li 1.30 0.12 -1.47
Li 1.02 -2.46 0.06
F 0.88 -3.39 -1.57
F -0.02 -4.08 -0.05
Li 1.72 -4.76 -0.52
F 3.21 -5.64 -0.64
Li 4.05 -4.39 0.20
F 5.14 -2.94 0.18
Li 5.85 -1.45 0.60
F 4.53 -0.36 0.80
F 2.42 1.64 -1.15
Li 0.88 2.79 -0.93
Li -1.28 5.03 -0.56

Heated to 2200 K, 1.5 ps at each temperature: Li11F11, 2 F2 and 2 F